Computed enthalpies of homolysis (isolated molecules, 298.15 K, from a machine-learned potential, ±2 kJ/mol)

CN(C)C1=CCCC1CCl:

bond	radicals formed	enthalpy of homolysis (kJ/mol)
C-N	[CH3] + C[N]C1=CCCC1CCl	282
C-N	C[N]C + ClCC1[C]=CCC1	417
C-C	CN(C)C1=CCC[CH]1 + [CH2]Cl	318
C-Cl	[CH2]C1CCC=C1N(C)C + [Cl]	360
C-H	[CH2]N(C)C1=CCCC1CCl + [H]	380
C-H	CN(C)C1=[C]CCC1CCl + [H]	478
C-H	CN(C)C1=C[CH]CC1CCl + [H]	350
C-H	CN(C)C1=CC[CH]C1CCl + [H]	409
C-H	CN(C)C1=CCC[C]1CCl + [H]	356
C-H	CN(C)C1=CCCC1[CH]Cl + [H]	410

NC1C=CCCC1O:

bond	radicals formed	enthalpy of homolysis (kJ/mol)
C-N	[NH2] + OC1[CH]C=CCC1	310
C-O	NC1[CH]CCC=C1 + [OH]	412
N-H	[NH]C1C=CCCC1O + [H]	420
C-H	N[C]1C=CCCC1O + [H]	331
C-H	NC1[C]=CCCC1O + [H]	458
C-H	NC1C=[C]CCC1O + [H]	457
C-H	NC1C=C[CH]CC1O + [H]	350
C-H	NC1C=CC[CH]C1O + [H]	416
C-H	NC1C=CCC[C]1O + [H]	390
O-H	NC1C=CCCC1[O] + [H]	447

N#Cc1ccco1:

bond	radicals formed	enthalpy of homolysis (kJ/mol)
C-C	[C]#N + [c]1ccco1	580
C-H	N#Cc1[c]cco1 + [H]	507
C-H	N#Cc1c[c]co1 + [H]	505
C-H	N#Cc1cc[c]o1 + [H]	504

O=C(O)CCCCC(=O)O:

bond	radicals formed	enthalpy of homolysis (kJ/mol)
C-O	O=[C]CCCCC(=O)O + [OH]	455
C-C	O=[C]O + [CH2]CCCC(=O)O	386
C-C	[CH2]C(=O)O + [CH2]CCC(=O)O	357
C-C	[CH2]CC(=O)O + [CH2]CC(=O)O	371
O-H	[O]C(=O)CCCCC(=O)O + [H]	454
C-H	O=C(O)[CH]CCCC(=O)O + [H]	389
C-H	O=C(O)C[CH]CCC(=O)O + [H]	416

COC(=O)C(O)C(=O)OCSC:

bond	radicals formed	enthalpy of homolysis (kJ/mol)
C-O	[CH3] + CSCOC(=O)C(O)C([O])=O	376
C-O	C[O] + CSCOC(=O)C(O)[C]=O	422
C-C	CO[C]=O + CSCOC(=O)[CH]O	314
C-O	COC(=O)[CH]C(=O)OCSC + [OH]	378
C-C	COC(=O)[CH]O + CSCO[C]=O	313
C-O	COC(=O)C(O)[C]=O + CSC[O]	408
C-O	COC(=O)C(O)C([O])=O + [CH2]SC	348
C-S	[CH2]OC(=O)C(O)C(=O)OC + C[S]	307
C-S	COC(=O)C(O)C(=O)OC[S] + [CH3]	312
C-H	[CH2]OC(=O)C(O)C(=O)OCSC + [H]	419
C-H	COC(=O)[C](O)C(=O)OCSC + [H]	351
O-H	COC(=O)C([O])C(=O)OCSC + [H]	466
C-H	COC(=O)C(O)C(=O)O[CH]SC + [H]	401
C-H	[CH2]SCOC(=O)C(O)C(=O)OC + [H]	399